Calculated bonds broken and formed (gas phase, 298.15 K, bond dissociation enthalpies in kJ/mol, ±2 kJ/mol)

C=CC=CC=CN + F -> NC=CC=CF + C=C: ΔH 78.4 kJ/mol
  broken: C-C in C=CC=CC=CN 491.7, F-H in F 570.3
  formed: C-F in NC=CC=CF 521.5, C-H in C=C 462.1

C=CSC(Cl)C=C + CCl -> C + C=CC(Cl)SC=CCl: ΔH -22.8 kJ/mol
  broken: H-C in C=CSC(Cl)C=C 464.5, C-Cl in CCl 349.7
  formed: H-C in C 438.0, C-Cl in C=CC(Cl)SC=CCl 399.0